Calculated positions (Å), displacements from the relaxed shape (Å), forces (eV/Å, ±0.009) and work on the way back, half of force times distance (eV), distorted molecules. Atoms in the order of the SMILES, hydrogens last

O=C(O)[C@@H]1O[C@@H]1[C@H]1CO1

atom x y z dx dy dz Fx Fy Fz work
O1 -0.714 0.825 2.096 0.056 -0.065 0.049 -2.822 0.750 -3.966 0.201
C2 -1.453 0.815 1.057 0.031 0.057 -0.034 2.801 -3.639 2.889 0.109
O3 -2.415 1.627 0.744 0.031 -0.007 -0.004 -0.569 2.508 1.260 0.020
C4 -1.442 -0.400 0.035 -0.008 -0.036 -0.070 0.372 1.830 3.244 0.148
O5 -0.656 -1.542 0.567 0.090 -0.010 0.046 -1.625 0.641 -0.826 0.095
C6 -0.166 -0.734 -0.487 -0.016 0.019 0.019 1.681 -1.865 -2.515 0.055
C7 1.142 -0.140 -0.154 0.007 -0.054 0.025 0.273 2.543 -0.357 0.072
C8 2.335 -0.526 -0.893 -0.019 -0.003 -0.036 -1.222 0.619 -0.564 -0.021
O9 1.660 0.738 -1.280 -0.019 0.069 -0.015 0.241 -2.116 1.136 0.084
H10 -2.421 2.351 1.444 -0.012 0.001 0.051 -0.050 -1.104 -1.165 0.030
H11 -2.380 -0.570 -0.469 -0.034 -0.043 -0.017 0.090 -0.280 -0.113 -0.005
H12 -0.187 -1.182 -1.532 0.008 0.004 -0.031 0.147 0.328 1.309 0.019
H13 1.197 0.384 0.818 -0.006 0.007 0.022 0.130 -0.653 -0.606 0.009
H14 2.262 -1.353 -1.586 -0.039 -0.012 -0.021 -0.174 0.143 -0.263 -0.005
H15 3.300 -0.410 -0.478 -0.009 -0.045 -0.103 0.726 0.295 0.537 0.038

Sum of the work: 0.849 eV. Energy above the relaxed shape: 0.875 eV

FC(F)(F)/C=C/C=C\C=C\Oc1ccccc1

atom x y z dx dy dz Fx Fy Fz work
F1 3.855 -1.160 5.515 0.003 -0.013 0.016 -0.346 0.569 -0.402 0.007
C2 3.890 -0.371 4.392 -0.018 0.019 0.000 0.370 -1.656 0.747 0.019
F3 4.166 -1.213 3.398 -0.006 -0.006 0.029 -0.096 -0.058 -0.483 0.007
F4 4.944 0.400 4.549 -0.026 -0.017 0.009 0.631 0.813 0.058 0.015
C5 2.650 0.382 4.198 -0.006 -0.007 -0.008 -0.577 0.445 0.464 0.002
C6 1.867 0.257 3.127 -0.006 -0.003 -0.001 0.041 -0.143 -0.232 0.000
C7 0.639 1.005 2.947 -0.012 -0.007 0.000 0.568 0.403 1.172 0.005
C8 -0.158 0.905 1.884 0.016 -0.001 0.002 -1.539 0.705 -0.507 0.013
C9 -0.015 0.061 0.733 -0.020 0.024 -0.009 2.463 -1.164 1.086 0.043
C10 -0.877 0.014 -0.244 0.018 0.006 0.005 -2.323 0.486 -1.772 0.024
O11 -0.777 -0.872 -1.290 -0.002 0.003 -0.016 0.171 0.529 0.643 0.005
C12 -1.423 -0.540 -2.461 -0.013 0.029 -0.005 0.333 -1.301 0.371 0.022
C13 -1.585 0.742 -2.902 0.011 0.003 -0.013 -0.892 0.782 -1.007 -0.003
C14 -2.262 0.978 -4.126 -0.040 0.015 -0.014 0.763 -0.879 0.270 0.024
C15 -2.640 -0.115 -4.921 0.000 -0.011 -0.023 0.209 0.906 0.970 0.016
C16 -2.432 -1.404 -4.440 -0.001 0.003 0.015 -0.255 -0.916 -0.499 0.005
C17 -1.828 -1.642 -3.213 -0.008 0.004 0.021 -0.056 -0.110 -0.339 0.004
H18 2.387 1.039 5.019 -0.032 -0.029 0.004 0.067 0.001 -0.073 0.001
H19 2.183 -0.438 2.358 0.012 0.001 -0.001 -0.103 0.058 -0.033 0.001
H20 0.376 1.711 3.760 -0.012 0.002 0.027 0.139 -0.520 -0.646 0.010
H21 -1.064 1.534 1.869 -0.002 0.007 -0.002 0.472 -0.267 0.069 0.001
H22 0.848 -0.629 0.666 -0.016 -0.014 -0.007 -0.520 0.509 0.059 0.000
H23 -1.784 0.655 -0.259 -0.004 0.022 0.003 0.650 -0.474 -0.051 0.007
H24 -1.207 1.565 -2.333 0.032 -0.002 -0.038 0.097 0.303 0.235 0.003
H25 -2.377 1.994 -4.477 -0.009 0.016 -0.022 -0.074 -0.052 0.002 0.000
H26 -3.076 0.083 -5.876 0.043 0.005 -0.027 -0.273 -0.157 -0.374 0.001
H27 -2.760 -2.270 -5.037 -0.009 -0.027 0.024 0.250 0.552 0.285 0.005
H28 -1.626 -2.666 -2.874 0.027 -0.017 -0.005 -0.170 0.635 -0.016 0.008

Sum of the work: 0.244 eV. Energy above the relaxed shape: 0.243 eV

CC(=O)/C=C\C=C\C(F)F

atom x y z dx dy dz Fx Fy Fz work
C1 3.518 0.384 0.264 -0.001 0.004 0.030 -0.451 -0.282 -1.798 0.027
C2 2.010 0.051 0.289 -0.035 -0.029 -0.029 2.147 0.426 1.130 0.060
O3 1.556 -0.535 1.245 -0.018 -0.003 -0.013 -0.462 -0.515 0.364 -0.003
C4 1.234 0.559 -0.805 0.003 -0.024 0.013 -0.309 0.903 -1.973 0.024
C5 -0.102 0.480 -0.949 0.004 -0.005 -0.003 0.109 -0.270 0.705 0.000
C6 -1.035 -0.112 0.002 -0.002 0.006 0.009 1.341 0.070 -0.234 0.002
C7 -2.318 -0.185 -0.283 0.026 0.004 -0.008 -1.012 -0.246 0.200 0.014
C8 -3.267 -0.792 0.656 0.037 0.011 -0.020 -1.378 -0.679 1.821 0.047
F9 -4.295 0.078 0.985 -0.004 -0.005 0.005 0.558 -0.065 -0.480 0.002
F10 -3.888 -1.892 0.143 0.028 -0.017 0.043 0.018 0.054 -0.669 0.015
H11 3.974 -0.031 -0.676 0.041 0.007 0.009 -0.436 0.457 0.703 0.004
H12 4.027 -0.066 1.082 -0.004 -0.029 -0.013 0.159 -0.229 0.745 0.002
H13 3.676 1.468 0.246 0.001 0.009 0.050 -0.079 -0.187 0.028 0.000
H14 1.779 1.085 -1.619 -0.004 0.009 -0.010 -0.300 -0.525 0.742 0.005
H15 -0.525 0.904 -1.833 0.029 0.002 0.010 -0.298 0.225 -0.438 0.006
H16 -0.628 -0.525 0.911 0.007 -0.013 -0.005 -0.038 0.063 0.105 0.001
H17 -2.743 0.168 -1.198 0.022 -0.024 -0.001 -0.139 0.253 -0.471 0.004
H18 -2.898 -1.158 1.627 -0.055 -0.025 0.022 0.570 0.544 -0.477 0.028

Sum of the work: 0.241 eV. Energy above the relaxed shape: 0.240 eV